Geometry of CC[C@@]1(C(F)(F)F)C[C@H]2[C@@H](C#N)CO[C@@H]2C[C@H]1COC, C14H20F3NO2 (calculated, gas phase, Å, at the energy minimum)

Rotational constants (GHz): 0.428, 0.296, 0.256

40
CC[C@@]1(C(F)(F)F)C[C@H]2[C@@H](C#N)CO[C@@H]2C[C@H]1COC C14H20F3NO2
H -2.130 -1.329 1.503
F -0.439 0.404 -3.319
C 0.573 2.778 -2.052
H 0.071 2.766 2.963
H -2.142 -1.753 -0.202
C -1.268 0.381 -2.267
H 1.709 -3.709 1.439
C -0.252 2.202 -0.906
H -1.196 2.746 -0.843
H 2.159 -2.904 -1.316
H 1.516 2.250 -2.182
O -0.017 0.939 1.989
C -0.208 -1.784 0.658
H 0.039 2.757 -2.999
C 1.137 -3.603 0.516
C -1.537 0.305 0.220
H 1.359 0.334 -0.050
C -1.322 1.124 1.488
C -0.552 0.685 -0.944
H 1.097 -4.562 0.006
C -1.593 -1.205 0.561
H -0.017 -2.013 -1.431
C 0.201 1.697 3.159
C 0.564 -1.565 -0.622
N 3.711 -1.247 0.852
H 1.221 1.511 3.482
H 0.337 -1.322 1.489
H 1.352 0.074 -1.790
C 0.785 -0.090 -0.875
F -1.862 -0.824 -2.294
H -0.491 1.400 3.953
F -2.237 1.275 -2.517
H -2.538 0.593 -0.115
C 1.768 -2.493 -0.387
H -1.500 2.189 1.302
H 0.809 3.818 -1.828
H -2.057 0.801 2.236
O -0.198 -3.198 0.802
H 0.284 2.377 0.026
C 2.862 -1.804 0.298